# Conformers (computed, isolated molecules, atoms numbered as in the SMILES, hydrogens last, ±0.4 kJ/mol)

## CO[C@H](Cl)[C@H]1CCC[C@H]2CCC[C@@H](N)[C@@]2(/C=N\O)CC1

conformer: shape | ΔE (kJ/mol)
1: C1-O2-C3-Cl4 -70°; O2-C3-C5-C6 -69°; C12-C13-N14-H40 -176°; C13-C15-C16-N17 -67°; C16-N17-O18-H43 180°; C8 on C9 equatorial; N14 on C13 equatorial; C16 on C15 equatorial; C19 on C15 axial | 0.0
2: C1-O2-C3-Cl4 -70°; O2-C3-C5-C6 176°; C12-C13-N14-H40 -48°; C13-C15-C16-N17 -67°; C16-N17-O18-H43 -179°; C8 on C9 equatorial; N14 on C13 equatorial; C16 on C15 equatorial; C19 on C15 axial | 3.3
3: C1-O2-C3-Cl4 -71°; O2-C3-C5-C6 179°; C12-C13-N14-H40 178°; C13-C15-C16-N17 95°; C16-N17-O18-H43 171°; C8 on C9 equatorial; N14 on C13 equatorial; C16 on C15 equatorial; C19 on C15 axial | 9.5
4: C1-O2-C3-Cl4 -71°; O2-C3-C5-C6 177°; C12-C13-N14-H40 -63°; C13-C15-C16-N17 88°; C16-N17-O18-H43 174°; C8 on C9 equatorial; N14 on C13 equatorial; C16 on C15 equatorial; C19 on C15 axial | 11.4

## CO[C@H](Cl)[C@H]1CCC[C@@H]2CCC[C@H](N)[C@@]2(/C=N\O)CC1

1: C1-O2-C3-Cl4 -69°; O2-C3-C5-C6 -73°; C12-C13-N14-H40 -66°; C13-C15-C16-N17 86°; C16-N17-O18-H43 178°; C8 on C9 equatorial; N14 on C13 equatorial; C16 on C15 axial; C19 on C15 equatorial | 0.0
2: C1-O2-C3-Cl4 -69°; O2-C3-C5-C6 -73°; C12-C13-N14-H40 64°; C13-C15-C16-N17 160°; C16-N17-O18-H43 -179°; C8 on C9 equatorial; N14 on C13 equatorial; C16 on C15 axial; C19 on C15 equatorial | 3.5
3: C1-O2-C3-Cl4 -69°; O2-C3-C5-C6 -70°; C12-C13-N14-H40 162°; C13-C15-C16-N17 -155°; C16-N17-O18-H43 180°; C8 on C9 equatorial; N14 on C13 equatorial; C16 on C15 axial; C19 on C15 equatorial | 5.8
4: C1-O2-C3-Cl4 -69°; O2-C3-C5-C6 58°; C12-C13-N14-H40 -54°; C13-C15-C16-N17 26°; C16-N17-O18-H43 180°; C8 on C9 equatorial; N14 on C13 equatorial; C16 on C15 axial; C19 on C15 equatorial; hydrogen bond N14-H···O18 2.01 Å | 6.6

## CO[C@H](Cl)[C@H]1CCC[C@@H]2CCC[C@@H](N)[C@]2(/C=N\O)CC1

1: C1-O2-C3-Cl4 -70°; O2-C3-C5-C6 -177°; C12-C13-N14-H40 -159°; C13-C15-C16-N17 -59°; C16-N17-O18-H43 14°; hydrogen bond O18-H···N14 1.75 Å | 0.0
2: C1-O2-C3-Cl4 -69°; O2-C3-C5-C6 -69°; C12-C13-N14-H40 74°; C13-C15-C16-N17 -66°; C16-N17-O18-H43 -178°; hydrogen bond N14-H···O18 2.10 Å | 2.0
3: C1-O2-C3-Cl4 -69°; O2-C3-C5-C6 -73°; C12-C13-N14-H40 40°; C13-C15-C16-N17 -79°; C16-N17-O18-H43 35°; hydrogen bond O18-H···N14 1.84 Å | 3.2
4: C1-O2-C3-Cl4 -69°; O2-C3-C5-C6 -68°; C12-C13-N14-H40 59°; C13-C15-C16-N17 -63°; C16-N17-O18-H43 -178°; hydrogen bond N14-H···O18 2.08 Å | 4.7
5: C1-O2-C3-Cl4 -70°; O2-C3-C5-C6 -76°; C12-C13-N14-H40 175°; C13-C15-C16-N17 -85°; C16-N17-O18-H43 -176° | 5.0

## C=C[C@H](OC(=O)CCF)c1ccncc1

1: C1-C2-C3-O4 -1°; C2-C3-O4-C5 155°; C3-O4-C5-O6 -2°; O4-C5-C7-C8 146°; C5-C7-C8-F9 -69° | 0.0
2: C1-C2-C3-O4 132°; C2-C3-O4-C5 156°; C3-O4-C5-O6 -1°; O4-C5-C7-C8 147°; C5-C7-C8-F9 -69° | 0.1
3: C1-C2-C3-O4 -123°; C2-C3-O4-C5 164°; C3-O4-C5-O6 -2°; O4-C5-C7-C8 -36°; C5-C7-C8-F9 -60° | 1.1
4: C1-C2-C3-O4 0°; C2-C3-O4-C5 153°; C3-O4-C5-O6 -1°; O4-C5-C7-C8 -154°; C5-C7-C8-F9 69° | 1.5
5: C1-C2-C3-O4 -123°; C2-C3-O4-C5 160°; C3-O4-C5-O6 -2°; O4-C5-C7-C8 174°; C5-C7-C8-F9 180° | 1.8

## CCC[C@H](C#N)CN

1: C1-C2-C3-C4 -179°; C2-C3-C4-C5 -61°; C3-C4-C7-N8 180°; C4-C7-N8-H19 -60° | 0.0
2: C1-C2-C3-C4 -60°; C2-C3-C4-C5 -57°; C3-C4-C7-N8 -176°; C4-C7-N8-H19 173° | 1.4
3: C1-C2-C3-C4 -61°; C2-C3-C4-C5 -56°; C3-C4-C7-N8 66°; C4-C7-N8-H19 -61° | 2.8
4: C1-C2-C3-C4 -179°; C2-C3-C4-C5 -64°; C3-C4-C7-N8 -66°; C4-C7-N8-H19 164° | 3.6
5: C1-C2-C3-C4 175°; C2-C3-C4-C5 -178°; C3-C4-C7-N8 59°; C4-C7-N8-H19 -61° | 4.1

## CC(=O)[C@H]1NCNC[C@H]1C(N)=O

1: C1-C2-C4-N5 31°; C8-C9-C10-N11 -135°; C9-C10-N11-H24 -171°; C2 on C4 equatorial; C10 on C9 axial; hydrogen bond N7-H···O12 2.30 Å | 0.0
2: C1-C2-C4-N5 166°; C8-C9-C10-N11 39°; C9-C10-N11-H24 179°; C2 on C4 equatorial; C10 on C9 axial; hydrogen bond N11-H···N7 2.05 Å | 6.5
3: C1-C2-C4-N5 14°; C8-C9-C10-N11 -65°; C9-C10-N11-H24 -13°; C2 on C4 equatorial; C10 on C9 axial; hydrogen bond N5-H···O12 2.25 Å | 10.3
4: C1-C2-C4-N5 -29°; C8-C9-C10-N11 38°; C9-C10-N11-H24 -174°; C2 on C4 equatorial; C10 on C9 axial; hydrogen bond N11-H···N7 2.04 Å | 14.8
5: C1-C2-C4-N5 18°; C8-C9-C10-N11 99°; C9-C10-N11-H24 -13°; C2 on C4 equatorial; C10 on C9 axial; hydrogen bond N11-H···N5 2.06 Å | 18.1